# Calculated geometry and vibrations (isolated molecules, Å, at the energy minimum)

## Fc1ccc([C@H](Cl)Cc2ccccc2)cc1, C14H12ClF

Frequencies (harmonic, cm-1): 25, 36, 39, 80, 94, 164, 185, 209, 278, 342, 356, 410, 414, 419, 429, 506, 523, 551, 579, 628, 640, 708, 717, 738, 763, 791, 829, 842, 850, 859, 864, 928, 954, 970, 978, 988, 1006, 1019, 1034, 1047, 1050, 1101, 1114, 1170, 1178, 1181, 1200, 1224, 1230, 1250, 1267, 1315, 1323, 1333, 1344, 1360, 1375, 1450, 1488, 1490, 1533, 1553, 1633, 1645, 1654, 1659, 3055, 3094, 3113, 3165, 3173, 3183, 3187, 3189, 3196, 3208, 3216, 3218
Zero-point energy: 6.007 eV
Entropy at 298.15 K (vibrations below 60 cm^-1 counted as 60): 490.8 J/(mol K)
Rotational constants (GHz): 0.541, 0.393, 0.256

28
Fc1ccc([C@H](Cl)Cc2ccccc2)cc1 C14H12ClF
C 0.134 -3.391 -0.043
C 2.031 -0.117 -0.359
C -0.727 0.932 1.458
C 1.006 -1.196 -0.578
H 2.077 0.552 -1.219
H -1.175 3.956 -0.899
C 0.214 2.517 -0.082
C -0.944 -3.179 -0.895
C -1.031 3.107 -0.248
Cl 3.038 1.875 1.175
C 1.101 -2.404 0.113
C -0.079 -0.994 -1.430
C 0.377 1.425 0.769
H 1.943 -2.575 0.773
C -2.108 2.586 0.448
H 3.020 -0.554 -0.223
C -1.048 -1.979 -1.590
C 1.694 0.712 0.884
H -1.882 -1.808 -2.256
H 1.071 2.920 -0.607
H -2.848 1.137 1.831
F -3.316 3.153 0.290
H -1.695 -3.946 -1.022
C -1.983 1.509 1.303
H 1.681 0.066 1.759
H 0.225 -4.324 0.496
H -0.168 -0.058 -1.965
H -0.610 0.080 2.115

## CSc1cc(C)cc(CO)n1, C8H11NOS

Frequencies (harmonic, cm-1): 14, 29, 61, 133, 149, 166, 196, 224, 234, 268, 387, 417, 448, 470, 534, 539, 569, 667, 740, 745, 851, 884, 904, 945, 983, 992, 1010, 1025, 1039, 1064, 1118, 1162, 1200, 1264, 1267, 1309, 1338, 1358, 1416, 1424, 1457, 1467, 1487, 1488, 1494, 1500, 1518, 1605, 1651, 3013, 3045, 3046, 3059, 3114, 3137, 3157, 3161, 3177, 3188, 3685
Zero-point energy: 4.835 eV
Entropy at 298.15 K (vibrations below 60 cm^-1 counted as 60): 454.9 J/(mol K)
Rotational constants (GHz): 1.047, 0.864, 0.478

22
CSc1cc(C)cc(CO)n1 C8H11NOS
H 0.900 -0.589 -2.539
H -3.727 1.646 -2.066
H 0.453 0.908 3.027
H 3.761 -0.864 -0.525
C -0.498 0.164 -1.087
O -1.554 0.978 2.622
S -1.640 0.629 -2.339
C 1.620 -0.811 -0.523
H -0.385 -0.643 3.091
H 2.999 -2.448 -0.458
N -0.803 0.387 0.189
C -0.324 0.305 2.548
H -2.611 2.195 -0.795
C 0.085 0.023 1.120
H 3.022 -1.546 -1.975
H -3.375 0.593 -0.676
C 1.297 -0.573 0.814
C 0.701 -0.431 -1.488
C -2.966 1.335 -1.354
C 2.923 -1.453 -0.897
H 1.983 -0.845 1.605
H -1.862 1.040 1.706

## O=[N+]([O-])c1cnc(C2CC2)cn1, C7H7N3O2

Frequencies (harmonic, cm-1): 30, 58, 91, 146, 220, 252, 329, 360, 426, 447, 533, 552, 639, 651, 729, 788, 804, 812, 838, 879, 901, 930, 953, 968, 1043, 1058, 1086, 1095, 1128, 1171, 1207, 1213, 1226, 1264, 1319, 1348, 1381, 1443, 1463, 1502, 1506, 1584, 1603, 1639, 3153, 3155, 3184, 3190, 3231, 3246, 3258
Zero-point energy: 3.845 eV
Entropy at 298.15 K (vibrations below 60 cm^-1 counted as 60): 414.3 J/(mol K)
Rotational constants (GHz): 3.209, 0.490, 0.440

19
O=[N+]([O-])c1cnc(C2CC2)cn1 C7H7N3O2
H 0.173 -1.337 -2.400
O -2.227 3.643 0.828
H -1.012 -2.492 -0.562
N -0.767 0.113 -0.450
C 0.975 -1.555 -0.356
C -0.591 2.033 0.903
C 0.041 -2.700 -0.676
C -1.270 1.276 -0.039
N -1.167 3.320 1.350
H -2.209 1.606 -0.454
H 1.922 -1.806 0.098
N 0.556 1.682 1.445
C 0.755 -2.005 -1.783
C 0.398 -0.274 0.079
O -0.564 3.957 2.188
C 1.052 0.524 1.029
H 0.366 -3.688 -0.391
H 1.576 -2.510 -2.266
H 1.994 0.212 1.458

## Clc1cncc(Br)c1, C5H3BrClN

Frequencies (harmonic, cm-1): 152, 160, 196, 305, 348, 436, 445, 514, 652, 704, 806, 896, 929, 963, 1032, 1114, 1129, 1197, 1232, 1326, 1443, 1451, 1594, 1603, 3195, 3198, 3222
Zero-point energy: 1.875 eV
Entropy at 298.15 K (vibrations below 60 cm^-1 counted as 60): 359.6 J/(mol K)
Rotational constants (GHz): 2.696, 0.569, 0.470

11
Clc1cncc(Br)c1 C5H3BrClN
H 1.184 2.261 0.431
N 1.633 0.296 -0.022
H 1.863 -1.706 -0.471
Br -0.820 -2.941 -0.601
Cl -1.655 2.398 0.612
C 0.774 1.279 0.239
C -1.123 -0.183 0.020
C -0.215 -1.194 -0.249
C -0.602 1.077 0.268
H -2.187 -0.364 0.037
C 1.149 -0.922 -0.262

## CO[C@]1(C(=O)O)CCCOC1, C7H12O4

Frequencies (harmonic, cm-1): 62, 115, 138, 167, 204, 240, 291, 313, 332, 368, 411, 434, 515, 538, 545, 698, 728, 746, 752, 856, 878, 906, 952, 979, 1021, 1057, 1078, 1116, 1145, 1183, 1188, 1198, 1219, 1228, 1257, 1287, 1322, 1336, 1363, 1384, 1392, 1404, 1421, 1480, 1481, 1489, 1503, 1506, 1513, 1531, 1836, 2988, 3019, 3039, 3050, 3057, 3099, 3104, 3111, 3119, 3124, 3150, 3673
Zero-point energy: 5.309 eV
Entropy at 298.15 K (vibrations below 60 cm^-1 counted as 60): 414.5 J/(mol K)
Rotational constants (GHz): 1.705, 0.929, 0.828

23
CO[C@]1(C(=O)O)CCCOC1 C7H12O4
O -1.819 2.274 -0.311
C 0.980 0.880 -0.654
H -1.176 -2.210 0.497
H 3.034 0.511 -0.102
C 2.055 0.054 0.043
C 1.755 -0.051 1.527
H 1.814 0.938 1.998
H 1.016 1.918 -0.317
C -0.403 0.322 -0.318
O -1.952 0.916 -2.071
C -0.538 0.226 1.201
H -0.483 1.242 1.601
C -1.469 1.273 -0.872
H 1.116 0.873 -1.736
C -1.466 -1.834 -0.482
H 2.083 -0.947 -0.386
H -1.512 -2.658 -1.188
H -2.451 -1.362 -0.421
O -0.488 -0.933 -0.987
O 0.464 -0.597 1.752
H -1.518 0.077 -2.295
H 2.455 -0.716 2.028
H -1.496 -0.196 1.494

## NCNc1noc(Cl)c1B(O)O, C4H7BClN3O3

Frequencies (harmonic, cm-1): 53, 70, 74, 124, 132, 182, 208, 240, 287, 323, 355, 376, 443, 498, 532, 577, 581, 589, 631, 658, 665, 743, 763, 880, 927, 954, 1002, 1032, 1047, 1058, 1128, 1166, 1243, 1254, 1350, 1381, 1404, 1437, 1455, 1510, 1529, 1583, 1649, 1660, 3041, 3118, 3502, 3590, 3607, 3855, 3856
Zero-point energy: 3.740 eV
Entropy at 298.15 K (vibrations below 60 cm^-1 counted as 60): 456.0 J/(mol K)
Rotational constants (GHz): 1.174, 0.579, 0.404

19
NCNc1noc(Cl)c1B(O)O C4H7BClN3O3
H 2.968 -2.465 -0.425
H -2.946 1.224 -0.709
C -2.032 1.420 -0.155
C 2.286 0.174 0.360
N -2.338 1.386 1.270
O 2.128 -2.836 -0.700
H -1.571 1.797 1.787
B 1.092 -1.959 -0.627
Cl 3.890 -0.336 0.604
O -0.154 -2.385 -0.983
N -1.074 0.404 -0.525
H -0.153 -3.304 -1.261
N 0.646 1.652 0.449
C 0.205 0.526 -0.072
O 2.020 1.420 0.718
H -1.623 2.376 -0.488
H -3.158 1.947 1.460
H -1.405 -0.546 -0.556
C 1.219 -0.495 -0.145